**Heats of reaction, computed (isolated molecules, 298.15 K, from a machine-learned potential, ±2 kJ/mol)**

| reaction | ΔH (kJ/mol) | Gibbs energy of reaction (kJ/mol) |
| --- | --- | --- |
| N#CCC(=S)CN + water, O = NCC(=S)CC(N)=O | -84.1 | -34.8 |
| N#CCC(=S)CN + methane, C = hydrogen cyanide, C#N + CCC(=S)CN | 34.6 | 31.9 |